Distorted molecules: calculated positions (Å) and forces (kcal/mol/Å, ±0.2); atoms in the order of the SMILES, hydrogens last

# [SiH3]C[C@@H]1CO1

Energy above the relaxed shape: 21.3 kcal/mol

{"atoms": ["Si", "C", "C", "C", "O", "H", "H", "H", "H", "H", "H", "H", "H"],
 "positions": [[1.091, -1.37, 0.617], [-0.576, -0.672, 0.107], [-0.474, 0.447, -0.749], [-0.472, 1.889, -0.289], [-1.71, 1.208, -0.996], [1.006, -2.462, 1.487], [1.986, -1.676, -0.404], [1.814, -0.238, 1.447], [-1.105, -1.589, -0.38], [-1.185, -0.399, 1.043], [0.051, 0.26, -1.744], [-0.013, 2.682, -0.9], [-0.598, 1.94, 0.763]],
 "forces": [[3.8, 71.6, 42.3], [-32.0, -79.1, 53.9], [-2.9, 77.6, -91.6], [-30.6, -60.9, -49.9], [57.4, 17.0, 33.5], [-8.3, -31.2, 20.5], [20.1, -10.0, -37.3], [-14.1, -22.1, -16.7], [12.2, 40.1, 13.1], [20.0, -12.0, -28.0], [-12.5, 5.3, 31.6], [-7.4, -13.2, 13.7], [-5.6, 17.0, 15.0]]}

# COCOCCC(=O)O

Energy above the relaxed shape: 7.7 kcal/mol

{"atoms": ["C", "O", "C", "O", "C", "C", "C", "O", "O", "H", "H", "H", "H", "H", "H", "H", "H", "H", "H"],
 "positions": [[-1.696, 1.869, 0.03], [-1.676, 1.112, -1.127], [-0.445, 1.021, -1.706], [0.519, 0.292, -0.926], [0.147, -1.025, -0.735], [1.193, -1.591, 0.253], [0.985, -1.077, 1.643], [0.016, -0.568, 2.096], [2.108, -1.186, 2.38], [-1.288, 2.865, -0.131], [-2.761, 1.923, 0.347], [-1.126, 1.35, 0.846], [0.008, 1.994, -1.83], [-0.545, 0.507, -2.67], [-0.844, -1.078, -0.304], [0.227, -1.559, -1.631], [2.176, -1.414, -0.084], [1.052, -2.701, 0.305], [1.93, -0.837, 3.208]],
 "forces": [[-10.4, -6.9, 47.0], [-12.9, -16.1, -21.9], [29.5, -16.8, -2.4], [-10.0, 39.7, -12.5], [23.5, -3.1, 52.3], [-52.4, -32.7, -3.1], [34.2, 5.5, -5.8], [-37.2, 9.2, 6.6], [23.4, -32.4, -58.9], [0.2, 3.4, -0.4], [18.6, 3.6, -5.1], [-9.4, 13.4, -14.3], [3.7, 8.1, -2.1], [-5.8, 3.9, 3.8], [-6.4, -5.8, 0.3], [-3.9, -22.2, -35.5], [25.1, 7.2, -6.9], [4.4, 17.3, -0.1], [-14.4, 24.8, 59.1]]}

# O[C@@H]1C[C@@H]1c1ccncc1

Energy above the relaxed shape: 148.7 kcal/mol

{"atoms": ["O", "C", "C", "C", "C", "C", "C", "N", "C", "C", "H", "H", "H", "H", "H", "H", "H", "H", "H"],
 "positions": [[-2.3, -0.02, 1.024], [-1.398, -0.307, 1.779], [-0.385, 0.809, 1.945], [0.011, -0.335, 1.408], [0.31, -0.281, -0.093], [-0.163, 0.993, -0.834], [0.269, 0.897, -2.29], [1.218, 0.239, -2.838], [1.726, -0.806, -2.16], [1.432, -1.015, -0.698], [-2.477, -0.67, 0.457], [-1.727, -0.885, 2.429], [-0.16, 0.987, 2.979], [-0.681, 1.733, 1.56], [0.698, -0.971, 1.605], [-0.918, 1.473, -0.525], [-0.196, 1.805, -3.001], [2.493, -1.472, -2.577], [1.879, -1.704, -0.218]],
 "forces": [[-169.3, 144.7, -123.8], [199.4, 62.7, 47.8], [-53.8, 94.8, 156.8], [-2.7, -48.3, -208.2], [32.9, 92.5, -47.9], [174.4, -222.1, -115.4], [-86.4, 140.2, 52.1], [28.8, -68.4, -20.8], [-0.1, 2.8, 96.3], [-126.7, 140.7, -134.2], [-34.1, -86.9, -85.3], [-34.2, -113.3, 165.0], [11.7, -0.8, 10.9], [-0.4, 19.4, -34.4], [94.1, -93.1, 80.3], [-123.0, 89.6, 46.9], [27.0, -55.7, 42.6], [-8.5, 15.2, -5.0], [70.9, -113.9, 76.5]]}

# N[C@@H](C(=O)NC[N+](=O)[O-])c1ccccc1

Energy above the relaxed shape: 12.8 kcal/mol

{"atoms": ["N", "C", "C", "O", "N", "C", "N", "O", "O", "C", "C", "C", "C", "C", "C", "H", "H", "H", "H", "H", "H", "H", "H", "H", "H", "H"],
 "positions": [[-2.054, 0.555, -0.14], [-1.081, -0.486, 0.267], [-0.206, -0.907, -0.894], [0.361, -2.027, -0.939], [-0.062, 0.042, -1.878], [0.547, -0.346, -3.175], [-0.459, -1.002, -4.036], [-1.627, -1.158, -3.682], [-0.015, -1.373, -5.123], [-0.124, 0.083, 1.338], [0.432, -0.793, 2.29], [1.279, -0.326, 3.271], [1.576, 0.981, 3.341], [1.099, 1.873, 2.391], [0.227, 1.418, 1.428], [-2.459, 0.982, 0.644], [-2.726, 0.114, -0.714], [-1.5, -1.415, 0.647], [-0.667, 0.821, -1.837], [1.305, -1.055, -2.958], [0.898, 0.541, -3.655], [0.1, -1.862, 2.256], [1.65, -1.035, 4.024], [2.265, 1.331, 4.085], [1.384, 2.948, 2.429], [-0.177, 2.092, 0.621]],
 "forces": [[48.4, -24.1, -15.5], [15.3, 26.9, 15.1], [26.6, -45.3, -23.6], [-29.9, 59.6, 2.7], [33.1, -38.4, -26.6], [-35.9, 26.0, 72.9], [-21.9, -22.6, -35.6], [21.9, 8.8, 4.0], [-1.4, 6.0, 12.8], [-2.2, -28.2, 16.1], [-32.5, -26.4, -22.8], [-7.9, -57.8, 16.8], [25.5, 47.2, 1.1], [3.6, 27.8, 7.5], [-19.1, 25.0, -50.4], [-16.8, 10.4, 25.1], [-24.6, -4.7, -11.6], [-5.2, 0.8, 2.0], [-15.1, 17.0, 1.5], [14.8, -14.1, -3.1], [4.5, 5.0, -12.7], [13.5, 24.0, 1.9], [-2.1, 9.9, -9.6], [2.3, 3.6, 7.0], [-6.3, -24.0, -0.8], [11.7, -12.6, 26.0]]}